Heats of reaction (calculated, isolated molecules, 298.15 K, machine-learned potential, ±0.9 kcal/mol)

| reaction | heat of reaction (kcal/mol) |
| --- | --- |
| O=C(O)CC1C(=O)NC1c1ccc(F)cc1 + methylamine (CN) = CNC(=O)CC1C(=O)NC1c1ccc(F)cc1 + water (O) | -7.8 |
| O=C(O)CC1C(=O)NC1c1ccc(F)cc1 + chlorine (ClCl) = O=C(O)CC1C(=O)NC1c1ccc(F)cc1Cl + hydrogen chloride (Cl) | -28.1 |
| O=C(O)CC1C(=O)NC1c1ccc(F)cc1 + chlorine (ClCl) = O=C(O)CC1C(=O)NC1(Cl)c1ccc(F)cc1 + hydrogen chloride (Cl) | -30.1 |
| O=C(O)CC1C(=O)NC1c1ccc(F)cc1 + methane (C) = acetic acid (CC(=O)O) + CC1C(=O)NC1c1ccc(F)cc1 | 3.3 |
| O=C(O)CC1C(=O)NC1c1ccc(F)cc1 + nitric acid (O[N+](=O)[O-]) = O=C(O)CC1C(=O)NC1c1ccc(F)c([N+](=O)[O-])c1 + water (O) | -22.6 |
| O=C(O)CC1C(=O)NC1c1ccc(F)cc1 + nitric acid (O[N+](=O)[O-]) = O=C(O)CC1C(=O)NC1c1ccc(F)cc1[N+](=O)[O-] + water (O) | -26.5 |
| O=C(O)CC1C(=O)NC1c1ccc(F)cc1 + methane (C) = CCC1C(=O)NC1c1ccc(F)cc1 + formic acid (O=CO) | 10.3 |
| O=C(O)CC1C(=O)NC1c1ccc(F)cc1 + chlorine (ClCl) = O=C(O)C(Cl)C1C(=O)NC1c1ccc(F)cc1 + hydrogen chloride (Cl) | -24.2 |